Relaxed molecules, calculated positions (Å). Atoms in the order of the SMILES, hydrogens last

atom x y z
C1 -3.27 -1.83 -2.19
C2 -2.86 -0.70 -2.10
C3 -2.34 0.66 -1.95
C4 -1.21 0.72 -0.98
C5 0.03 1.24 -1.02
C6 0.32 0.91 0.43
N7 1.45 0.04 0.67
C8 2.14 0.06 1.84
C9 3.28 -0.93 1.93
O10 1.89 0.83 2.74
C11 -1.11 0.26 0.46
H12 -3.64 -2.82 -2.28
H13 -2.02 1.04 -2.92
H14 -3.15 1.30 -1.61
H15 0.61 1.74 -1.78
H16 0.42 1.76 1.10
H17 1.66 -0.66 -0.01
H18 3.30 -1.64 1.10
H19 3.18 -1.48 2.87
H20 4.22 -0.38 1.95
H21 -1.81 0.71 1.16
H22 -1.09 -0.82 0.60

SMILES: C#CCC1=C[C@H](NC(C)=O)C1


atom x y z
N1 -1.72 2.07 -0.88
C2 -1.03 1.38 -1.96
C3 -0.34 0.07 -1.56
C4 0.76 0.30 -0.56
C5 0.69 -0.07 0.70
C6 0.64 -0.51 1.93
Si7 1.30 -2.19 2.37
H8 -2.47 1.49 -0.52
H9 -1.09 2.23 -0.11
H10 -0.29 2.06 -2.37
H11 -1.75 1.18 -2.75
H12 -1.08 -0.62 -1.15
H13 0.08 -0.39 -2.45
H14 1.64 0.84 -0.88
H15 0.21 0.13 2.69
H16 2.37 -2.08 3.38
H17 1.83 -2.83 1.15
H18 0.23 -3.03 2.94

SMILES: NCCC=C=C[SiH3]